## Isomers, computed (gas phase, 298.15 K)

### C6H11NO4 (±2 kJ/mol)

isomer: enthalpy above the lowest of these (kJ/mol)
- C[C@H]1NC[C@]1(O)C(=O)OCO: 0.0
- O=C(O)N(O)[C@H]1CCCOC1: 37.0
- CC(=O)ONC1OCCCO1: 87.3
- CO[C@H]1CC[C@]1(NO)C(=O)O: 140.9
- CO[C@H]1C[C@H](O)C[C@@H]1[N+](=O)[O-]: 222.6

### C16H29N5O2Si (±4 kJ/mol)

- C=C[C@@]1(CN[Si](C)(C)C)O[C@H](C(C)(C)C)[C@H](Nc2ccnnn2)O1: 0.0
- CN[C@](OC)(c1ccccn1)[C@H]1C[C@H]([Si](C)(C)CNN)CN1C=O: 19.2

### C6H7BrO2 (±0.8 kJ/mol)

- O=CC/C=C/C(=O)CBr: 0.0
- O=CC/C=C\C(=O)CBr: 0.3

### C10H11N3O2S (±3 kJ/mol)

- CN(C)c1scnc1NC(=O)c1ccco1: 0.0
- COC[C@H](c1cccc(O)c1)c1nnsn1: 34.8

### C5H12O2SSi (±0.8 kJ/mol)

- C[Si](C)(C)[C@]1(S)O[C@H]1O: 0.0
- C[Si](C)(C)[C@]1(S)O[C@@H]1O: 5.9

### C9H11NO (±2 kJ/mol)

- CNC(=O)Cc1ccccc1: 0.0
- C=C(C)/C=N/C(=O)CC#CC: 270.9
- C#CCCNC(=O)CC#CC: 317.3
- CC#C/C=N\C(=O)CC1CC1: 325.8
- C#CCC(=O)/N=C/C1CCC1: 332.8
- C#CCCC(=O)NCC#CC: 333.4
- C#CC/C=N/C(=O)CC1CC1: 342.2
- C#CCC/N=C(\CC#C)OC: 445.1